Enthalpies of isomers, calculated (gas phase, 298.15 K, ±0.3 kcal/mol)

C5H13NO2S2

isomer	relative enthalpy (kcal/mol)
CCCNS(=O)(=O)CSC	0.0
CSC[C@@H](N)CS(C)(=O)=O	1.1

C13H15NO3

isomer	relative enthalpy (kcal/mol)
CC(=O)CCC(=O)O/N=C/c1ccc(C)cc1	0.0
CC(=O)CCC(=O)O/N=C\c1ccc(C)cc1	2.0

C10H8F2O2

isomer	relative enthalpy (kcal/mol)
O=C1OC[C@@H](c2ccc(F)cc2)[C@H]1F	0.5
O=C1OC[C@@H](c2ccc(F)cc2)[C@@H]1F	0.0